Geometry and vibrations of FC(F)[C@H](Cl)C[C@@H]1CO1, C5H7ClF2O (computed, gas phase, Å, at the energy minimum):

16
FC(F)[C@H](Cl)C[C@@H]1CO1 C5H7ClF2O
F -0.920 -2.537 1.143
C -1.214 -1.294 1.589
F -0.331 -1.004 2.581
C -1.046 -0.271 0.484
Cl -2.377 -0.510 -0.682
C 0.307 -0.363 -0.197
C 0.513 0.767 -1.161
C 1.788 1.474 -1.232
O 0.668 2.053 -0.553
H -2.218 -1.305 2.008
H -1.185 0.717 0.917
H 0.393 -1.321 -0.710
H 1.073 -0.316 0.578
H -0.125 0.774 -2.036
H 2.073 1.975 -2.147
H 2.598 1.162 -0.584

Harmonic vibrations (cm^-1): 57, 76, 90, 140, 204, 228, 296, 376, 423, 500, 549, 687, 747, 804, 889, 925, 952, 980, 1088, 1106, 1111, 1137, 1165, 1180, 1193, 1238, 1286, 1302, 1304, 1379, 1404, 1422, 1460, 1476, 1537, 3058, 3106, 3116, 3118, 3122, 3151, 3212
Zero-point energy: 3.260 eV
Entropy at 298.15 K (vibrations below 60 cm^-1 counted as 60): 403.4 J/(mol K)
Rotational constants (GHz): 1.862, 0.889, 0.695